Calculated positions (Å), a relaxed molecule. Atoms in the order of the SMILES, hydrogens last

atom	x (Å)	y (Å)	z (Å)
C1	2.322	0.566	0.830
S2	1.619	-1.072	0.620
O3	1.863	-1.465	-0.790
C4	-0.144	-0.627	0.704
C5	-0.608	0.072	-0.551
F6	-0.289	1.414	-0.502
C7	-2.098	-0.115	-0.763
O8	-2.658	-1.162	-0.579
O9	-2.700	0.990	-1.213
H10	1.986	1.214	0.026
H11	3.401	0.435	0.792
H12	2.028	0.960	1.802
H13	-0.671	-1.575	0.791
H14	-0.329	-0.025	1.594
H15	-0.093	-0.367	-1.412
H16	-3.627	0.755	-1.354

SMILES: C[S@](=O)C[C@H](F)C(=O)O